**Reaction enthalpies from bond strengths (computed, isolated molecules, 298.15 K, bond dissociation enthalpies in kcal/mol, ±0.5 kcal/mol)**

C=C(C)CC(=O)Cl + hydrogen bromide, Br → O=C(Cl)CBr + propene, C=CC: ΔH 12.7 kcal/mol
  broken: C-C in C=C(C)CC(=O)Cl 94.0, Br-H in hydrogen bromide, Br 87.2
  formed: C-Br in O=C(Cl)CBr 60.9, C-H in propene, C=CC 107.6